Relaxed molecules, calculated positions (Å). Atoms in the order of the SMILES, hydrogens last

atom x y z
C1 -5.861 1.814 0.414
C2 -4.696 1.513 0.322
C3 -3.340 1.070 0.216
C4 -2.310 1.920 0.157
C5 -3.171 -0.431 0.187
O6 -1.828 -0.823 -0.004
C7 -1.413 -0.796 -1.300
C8 -0.127 -0.765 -1.671
C9 1.075 -0.677 -0.845
C10 2.312 -0.584 -1.491
C11 3.497 -0.473 -0.773
C12 3.489 -0.451 0.619
C13 4.761 -0.312 1.408
C14 2.257 -0.551 1.266
C15 1.070 -0.664 0.558
H16 -6.879 2.106 0.498
H17 -1.297 1.554 0.082
H18 -2.477 2.986 0.185
H19 -3.807 -0.856 -0.596
H20 -3.487 -0.854 1.140
H21 -2.206 -0.825 -2.038
H22 0.033 -0.792 -2.741
H23 2.344 -0.596 -2.573
H24 4.438 -0.403 -1.304
H25 4.834 -1.085 2.172
H26 4.801 0.653 1.914
H27 5.634 -0.389 0.763
H28 2.226 -0.543 2.350
H29 0.135 -0.747 1.088

Bonds of each atom but hydrogen, with their lengths:
C1: C2 1.207, H16 1.062
C2: C1 1.207, C3 1.430
C3: C2 1.430, C4 1.337, C5 1.511
C4: C3 1.337, H17 1.080, H18 1.079
C5: C3 1.511, O6 1.412, H19 1.095, H20 1.089
O6: C5 1.412, C7 1.361
C7: O6 1.361, C8 1.339, H21 1.084
C8: C7 1.339, C9 1.461, H22 1.082
C9: C8 1.461, C10 1.399, C15 1.403
C10: C9 1.399, C11 1.390, H23 1.083
C11: C10 1.390, C12 1.392, H24 1.083
C12: C11 1.392, C13 1.503, C14 1.395
C13: C12 1.503, H25 1.089, H26 1.090, H27 1.088
C14: C12 1.395, C15 1.387, H28 1.084
C15: C9 1.403, C14 1.387, H29 1.078

Double bonds: C3=C4, C7=C8
Triple bond: C1#C2
Aromatic bonds: C9:C10, C9:C15, C10:C11, C11:C12, C12:C14, C14:C15

SMILES: C#CC(=C)CO/C=C\c1ccc(C)cc1


atom x y z
C1 0.270 2.551 -3.161
C2 0.495 1.213 -2.515
O3 1.580 0.838 -2.145
C4 -0.751 0.341 -2.388
S5 -0.680 -0.803 -1.007
C6 -0.652 0.448 0.244
O7 -0.693 1.630 -0.007
C8 -0.614 -0.098 1.656
N9 -0.041 -1.422 1.707
C10 1.409 -1.362 1.599
C11 -0.440 -2.130 2.911
H12 1.222 3.034 -3.357
H13 -0.295 2.441 -4.086
H14 -0.325 3.161 -2.482
H15 -0.829 -0.270 -3.290
H16 -1.641 0.963 -2.317
H17 -0.090 0.638 2.282
H18 -1.651 -0.141 1.994
H19 1.860 -0.843 2.457
H20 1.694 -0.842 0.686
H21 1.810 -2.373 1.554
H22 -1.525 -2.210 2.948
H23 -0.093 -1.629 3.826
H24 -0.019 -3.133 2.892

Bonds of each atom but hydrogen, with their lengths:
C1: C2 1.503, H12 1.085, H13 1.089, H14 1.090
C2: C1 1.503, O3 1.206, C4 1.526
O3: C2 1.206
C4: C2 1.526, S5 1.795, H15 1.092, H16 1.088
S5: C4 1.795, C6 1.769
C6: S5 1.769, O7 1.209, C8 1.514
O7: C6 1.209
C8: C6 1.514, N9 1.444, H17 1.099, H18 1.092
N9: C8 1.444, C10 1.455, C11 1.453
C10: N9 1.455, H19 1.100, H20 1.089, H21 1.089
C11: N9 1.453, H22 1.089, H23 1.099, H24 1.088

Double bonds: C2=O3, C6=O7

SMILES: CC(=O)CSC(=O)CN(C)C